Bond strengths, calculated (gas phase, 298.15 K, machine-learned potential, ±0.5 kcal/mol)

O=C1CC([N+](=O)[O-])CCN1CO:

bond	radicals formed	bond dissociation enthalpy (kcal/mol)
C-N	O=C1CC([N+](=O)[O-])CC[N]1 + [CH2]O	96.7
C-O	[CH2]N1CCC([N+](=O)[O-])CC1=O + [OH]	93.0
C-H	O=C1[CH]C([N+](=O)[O-])CCN1CO + [H]	96.4
C-H	O=C1C[C]([N+](=O)[O-])CCN1CO + [H]	93.9
C-H	O=C1CC([N+](=O)[O-])[CH]CN1CO + [H]	100.4
C-H	O=C1CC([N+](=O)[O-])C[CH]N1CO + [H]	91.9
C-H	O=C1CC([N+](=O)[O-])CCN1[CH]O + [H]	93.4
O-H	[O]CN1CCC([N+](=O)[O-])CC1=O + [H]	106.9
C-N	O=C1C[CH]CCN1CO + O=[N+][O-]	60.7

CCCCC(C)C(F)(F)F:

bond	radicals formed	bond dissociation enthalpy (kcal/mol)
C-C	[CH3] + [CH2]CCC(C)C(F)(F)F	89.3
C-C	[CH2]C + [CH2]CC(C)C(F)(F)F	88.3
C-C	[CH2]CC + [CH2]C(C)C(F)(F)F	89.6
C-C	[CH2]CCC + C[CH]C(F)(F)F	89.8
C-C	CCCC[CH]C(F)(F)F + [CH3]	90.8
C-C	C[CH]CCCC + F[C](F)F	100.0
C-F	CCCCC(C)[C](F)F + [F]	127.5
C-H	[CH2]CCCC(C)C(F)(F)F + [H]	101.5
C-H	C[CH]CCC(C)C(F)(F)F + [H]	98.7
C-H	CC[CH]CC(C)C(F)(F)F + [H]	98.9
C-H	CCC[CH]C(C)C(F)(F)F + [H]	99.5
C-H	CCCC[C](C)C(F)(F)F + [H]	98.7
C-H	[CH2]C(CCCC)C(F)(F)F + [H]	102.5

[SiH3]C=Cc1ccc(Cl)cc1:

bond	radicals formed	bond dissociation enthalpy (kcal/mol)
C-Si	[SiH3] + [CH]=Cc1ccc(Cl)cc1	97.7
C-C	[CH]=C[SiH3] + Clc1cc[c]cc1	114.8
C-Cl	[SiH3]C=Cc1cc[c]cc1 + [Cl]	97.2
Si-H	[SiH2]C=Cc1ccc(Cl)cc1 + [H]	89.5
C-H	[SiH3][C]=Cc1ccc(Cl)cc1 + [H]	103.3
C-H	[SiH3]C=[C]c1ccc(Cl)cc1 + [H]	101.2
C-H	[SiH3]C=Cc1[c]cc(Cl)cc1 + [H]	113.2
C-H	[SiH3]C=Cc1c[c]c(Cl)cc1 + [H]	114.4

CC(=O)c1ccc(C(F)(F)F)nn1:

bond	radicals formed	bond dissociation enthalpy (kcal/mol)
C-C	[CH3] + O=[C]c1ccc(C(F)(F)F)nn1	90.5
C-C	C[C]=O + FC(F)(F)c1cc[c]nn1	95.6
C-C	CC(=O)c1cc[c]nn1 + F[C](F)F	103.7
C-F	CC(=O)c1ccc([C](F)F)nn1 + [F]	117.2
C-H	[CH2]C(=O)c1ccc(C(F)(F)F)nn1 + [H]	95.5
C-H	CC(=O)c1[c]cc(C(F)(F)F)nn1 + [H]	114.6
C-H	CC(=O)c1c[c]c(C(F)(F)F)nn1 + [H]	113.1